Calculated bond strengths (gas phase, 298.15 K, some bonds left out, machine-learned potential, ±0.02 eV)

COC1C=N1

bond,radicals formed,bond dissociation enthalpy (eV)
C-H,CO[C]1C=N1 + [H],4.494
C-H,[CH2]OC1C=N1 + [H],4.226
C-H,COC1[C]=N1 + [H],4.199
C-O,C[O] + [CH]1C=N1,4.086

NC(=O)CC(=O)NCS

bond,radicals formed,bond dissociation enthalpy (eV)
N-H,[NH]C(=O)CC(=O)NCS + [H],4.956
N-H,NC(=O)CC(=O)[N]CS + [H],4.752
C-N,[NH2] + O=[C]CC(=O)NCS,4.407
C-N,NC(=O)C[C]=O + [NH]CS,4.309
C-H,NC(=O)[CH]C(=O)NCS + [H],4.032
C-N,[NH]C(=O)CC(N)=O + [CH2]S,4.020
C-H,NC(=O)CC(=O)N[CH]S + [H],3.988
S-H,NC(=O)CC(=O)NC[S] + [H],3.831
C-C,[CH2]C(N)=O + O=[C]NCS,3.805
C-C,N[C]=O + [CH2]C(=O)NCS,3.715
C-S,[CH2]NC(=O)CC(N)=O + [SH],2.974

CSCCC(C)C(=O)O

bond,radicals formed,bond dissociation enthalpy (eV)
O-H,CSCCC(C)C([O])=O + [H],4.765
C-O,CSCCC(C)[C]=O + [OH],4.759
C-H,[CH2]C(CCSC)C(=O)O + [H],4.438
C-H,CSC[CH]C(C)C(=O)O + [H],4.308
C-H,[CH2]SCCC(C)C(=O)O + [H],4.100
C-H,CS[CH]CC(C)C(=O)O + [H],4.027
C-C,C[CH]CCSC + O=[C]O,3.997
C-H,CSCC[C](C)C(=O)O + [H],3.932
C-C,[CH2]SC + [CH2]C(C)C(=O)O,3.600
C-C,CSCC[CH]C(=O)O + [CH3],3.597
C-C,[CH2]CSC + C[CH]C(=O)O,3.544
C-S,C[S] + [CH2]CC(C)C(=O)O,3.199
C-S,[CH3] + CC(CC[S])C(=O)O,3.189

C=CC=C(C=O)CO

bond,radicals formed,bond dissociation enthalpy (eV)
C-C,[CH]=C + [CH]=C(C=O)CO,5.089
C-H,[CH]=CC=C(C=O)CO + [H],4.890
O-H,C=CC=C(C=O)C[O] + [H],4.631
C-H,C=C[C]=C(C=O)CO + [H],4.422
C-C,C=CC=[C]C=O + [CH2]O,4.392
C-C,C=CC=[C]CO + [CH]=O,4.269
C-H,C=[C]C=C(C=O)CO + [H],4.199
C-H,C=CC=C([C]=O)CO + [H],3.976
C-O,[CH2]C(C=O)=CC=C + [OH],3.372
C-H,C=CC=C([CH]O)C=O + [H],3.183

COCCC(C)F

bond,radicals formed,bond dissociation enthalpy (eV)
C-F,C[CH]CCOC + [F],5.026
C-H,[CH2]C(F)CCOC + [H],4.471
C-H,COC[CH]C(C)F + [H],4.419
C-H,COCC[C](C)F + [H],4.299
C-H,[CH2]OCCC(C)F + [H],4.176
C-H,CO[CH]CC(C)F + [H],4.137
C-C,COCC[CH]F + [CH3],4.030
C-C,[CH2]COC + C[CH]F,4.012
C-C,[CH2]OC + [CH2]C(C)F,3.837
C-O,C[O] + [CH2]CC(C)F,3.751
C-O,[CH3] + CC(F)CC[O],3.640

CCC1CC(SC)CO1

bond,radicals formed,bond dissociation enthalpy (eV)
C-H,[CH2]CC1CC(SC)CO1 + [H],4.431
C-H,C[CH]C1CC(SC)CO1 + [H],4.347
C-H,CCC1[CH]C(SC)CO1 + [H],4.239
C-H,CC[C]1CC(SC)CO1 + [H],4.066
C-H,[CH2]SC1COC(CC)C1 + [H],4.063
C-H,CCC1CC(SC)[CH]O1 + [H],3.992
C-H,CCC1C[C](SC)CO1 + [H],3.986
C-C,[CH3] + [CH2]C1CC(SC)CO1,3.934
C-C,[CH2]C + CSC1C[CH]OC1,3.729
C-S,CCC1CC([S])CO1 + [CH3],3.220
C-S,CCC1C[CH]CO1 + C[S],3.081

CN(C)C=CS

bond,radicals formed,bond dissociation enthalpy (eV)
C-H,CN(C)[C]=CS + [H],4.518
C-H,CN(C)C=[C]S + [H],4.515
C-N,C[N]C + [CH]=CS,4.142
C-H,[CH2]N(C)C=CS + [H],3.947
C-S,[CH]=CN(C)C + [SH],3.788
S-H,CN(C)C=C[S] + [H],3.095
C-N,[CH3] + C[N]C=CS,2.640

Cc1ccncc1Br

bond,radicals formed,bond dissociation enthalpy (eV)
C-H,Cc1[c]cncc1Br + [H],4.896
C-H,Cc1ccn[c]c1Br + [H],4.703
C-H,Cc1c[c]ncc1Br + [H],4.686
C-C,[CH3] + Brc1[c]ccnc1,4.589
C-H,[CH2]c1ccncc1Br + [H],3.962
C-Br,Cc1[c]cncc1 + [Br],3.584